Calculated isomers (isolated molecules, 298.15 K, ±0.2 kcal/mol)

**C11H20N2O2S**

isomer: relative enthalpy (kcal/mol)
CC(=O)[C@@H]1NCC[C@@H](S[C@H]2CCCCN2)O1: 2.6
CC(=O)[C@@H]1NCC[C@H](S[C@@H]2CCCCN2)O1: 2.2
CC(=O)[C@@H]1NCC[C@H](S[C@H]2CCCCN2)O1: 1.7
CC(=O)[C@@H]1NCC[C@@H](S[C@@H]2CCCCN2)O1: 0.0

**C7H13NO2**

NCC/C=C\C(=O)CCO: 0.3
NCC/C=C/C(=O)CCO: 0.0

**C5H8ClNO**

C=CC/C(CCl)=N/O: 1.1
C=CC/C(CCl)=N\O: 0.0